Calculated conformers of CS(=O)(=O)c1cccc2cc(C=O)ccc12 (isolated molecules, atoms numbered as in the SMILES, hydrogens last, ±0.1 kcal/mol)

conformer	shape	ΔE (kcal/mol)
1	C1-S2-C5-C6 -108°; C10-C11-C12-O13 179°	0.00
2	C1-S2-C5-C6 0°; C10-C11-C12-O13 180°	3.42